## Computed geometry (isolated molecules, Å, at the energy minimum)

### ClC[C@H]1CCC=C[C@H]1Br, C7H10BrCl

19
ClC[C@H]1CCC=C[C@H]1Br
H 0.063 -2.559 1.422
H 0.283 -0.014 -1.737
H 2.057 1.574 -0.542
H 1.198 -0.408 1.860
C 0.249 0.715 0.277
H -1.948 -2.495 0.102
H -2.467 0.024 -0.421
H -1.958 -0.911 -1.804
C -1.261 -1.658 0.061
C -1.616 -0.518 -0.846
C -0.442 0.433 -1.053
C -0.157 -1.694 0.811
Br 2.452 -1.150 -0.113
H -0.786 1.364 -1.505
C 1.252 1.840 0.138
Cl 2.012 2.249 1.703
H -0.510 1.035 1.001
C 0.820 -0.572 0.856
H 0.760 2.743 -0.212

Rotational constants (GHz): 1.062, 0.830, 0.555

### ClC[C@H]1CCC=C[C@H]1c1ccncc1, C12H14ClN

28
ClC[C@H]1CCC=C[C@H]1c1ccncc1
Cl 3.309 1.016 -0.472
H -0.936 -3.284 0.753
C -2.187 1.999 1.045
C 0.277 -0.050 -1.025
C -0.591 3.416 0.276
C 0.540 -1.708 0.859
C -1.602 0.910 0.409
H -2.068 -0.064 0.473
H -1.268 -0.701 -2.471
H -0.208 4.428 0.231
C -0.917 -2.252 -1.111
H 1.698 0.858 1.229
H 1.248 -2.163 1.554
C 0.069 2.392 -0.393
C -0.434 1.093 -0.328
H 2.878 -0.465 1.284
C 1.279 -0.795 -0.116
N -1.703 3.242 0.994
H 1.882 -1.427 -0.776
H -0.155 -1.114 1.458
H 0.968 2.605 -0.955
H -3.095 1.867 1.620
H 0.849 0.390 -1.845
C -0.213 -2.794 0.098
C -0.704 -1.032 -1.608
H 0.485 -3.576 -0.216
H -1.629 -2.903 -1.604
C 2.226 0.115 0.636

Rotational constants (GHz): 0.711, 0.572, 0.371

### Clc1ccc([C@H]2C=CCC[C@H]2Br)cc1, C12H12BrCl

26
Clc1ccc([C@H]2C=CCC[C@H]2Br)cc1
Cl -3.069 -2.743 -3.191
C -2.270 -1.805 -1.975
H -4.011 -0.632 -1.547
H 0.721 -1.525 -0.444
H 2.586 -0.767 2.443
Br -0.629 2.841 -0.744
C 0.650 -0.241 1.872
H 2.224 2.244 -0.665
C 1.762 1.377 -0.196
C 2.697 0.774 0.853
H 3.515 0.242 0.363
C -2.324 -0.064 -0.334
H -0.413 -2.846 -2.197
C 1.978 -0.151 1.791
C -0.307 -1.305 -0.695
H 0.668 2.459 1.298
H -1.091 0.957 1.678
C -2.973 -0.812 -1.306
H 1.548 0.656 -0.986
H 0.200 -0.944 2.562
H 3.165 1.575 1.433
C -0.940 -2.062 -1.676
C -0.983 -0.289 -0.021
H -2.867 0.716 0.182
C -0.303 0.569 1.028
C 0.465 1.777 0.474

Rotational constants (GHz): 0.700, 0.286, 0.228

### Clc1ccc([C@H]2C=CCC[C@@H]2Br)cc1, C12H12BrCl

26
Clc1ccc([C@H]2C=CCC[C@@H]2Br)cc1
C 0.589 0.789 -0.469
H -0.146 1.972 -2.097
H -1.024 -0.096 -1.522
H -2.267 -3.509 0.670
H 1.576 -0.156 1.189
Br -2.534 1.480 0.393
H 1.602 3.715 -1.883
C -2.438 -1.362 0.575
H 3.308 1.598 1.416
C 0.612 1.882 -1.330
H -1.384 -2.680 1.928
H -3.217 -1.213 1.321
H 0.112 -3.657 -0.026
H -0.982 -0.073 1.509
H -2.924 -1.440 -0.400
C 2.549 1.671 0.652
C 2.547 2.751 -0.221
C 0.110 -1.655 -0.613
H 1.009 -1.771 -1.205
C 1.587 2.867 -1.215
Cl 3.769 3.970 -0.069
C -0.487 -0.266 -0.583
C -1.645 -2.634 0.866
C 1.570 0.694 0.519
C -1.500 -0.173 0.555
C -0.395 -2.703 0.040

Rotational constants (GHz): 0.770, 0.256, 0.207

### Clc1ccc([C@H]2CC=CCC2)cc1, C12H13Cl

26
Clc1ccc([C@H]2CC=CCC2)cc1
C -0.712 3.228 0.864
C -0.771 2.119 0.026
H 0.241 -3.698 -2.407
H -0.042 -1.856 0.869
H 1.923 -0.625 -0.377
H -0.873 -0.009 -1.392
H 2.000 -2.082 -2.587
C -0.131 0.925 0.354
H 1.482 0.225 -1.835
C 0.190 -2.791 -1.817
H -1.212 4.149 0.604
H -1.327 2.186 -0.900
H 1.086 -0.046 1.839
C -0.197 -0.264 -0.569
C 1.172 -0.586 -1.173
C 0.579 0.867 1.555
C 0.648 1.963 2.406
C -0.988 -2.624 -0.901
C -0.757 -1.512 0.116
H 1.197 1.911 3.335
C 1.165 -1.886 -1.925
H -1.883 -2.409 -1.493
H -1.187 -3.566 -0.386
C 0.000 3.139 2.050
H -1.684 -1.271 0.638
Cl 0.083 4.511 3.104

Rotational constants (GHz): 2.539, 0.281, 0.281